## Computed enthalpies of isomers (gas phase, 298.15 K, machine-learned potential, ±0.2 kcal/mol)

### C9H10N2

isomer	relative enthalpy (kcal/mol)
C/C=C\C=N/c1ccncc1	2.1
C/C=C\C=N\c1ccncc1	0.9
C/C=C/C=N\c1ccncc1	0.0

### C16H20N2O3S

isomer	relative enthalpy (kcal/mol)
CO[C@H]1CC[C@@H](Oc2cccc3cncc(CN)c23)SOC1	1.4
CO[C@H]1CC[C@H](Oc2cccc3cncc(CN)c23)SOC1	0.0

### C3H5N5O

isomer	relative enthalpy (kcal/mol)
Nc1ncn(/C=N/O)n1	1.5
Nc1ncn(/C=N\O)n1	0.0